Computed bond lengths and angles of C=CO[C@H](C#CC)/C=C\CCl (gas phase, atoms numbered as in the SMILES, hydrogens last)

{"bond": "C1=C2", "length_angstrom": 1.333}
{"bond": "C2-O3", "length_angstrom": 1.360}
{"bond": "O3-C4", "length_angstrom": 1.432}
{"bond": "C4-C5", "length_angstrom": 1.467}
{"bond": "C5#C6", "length_angstrom": 1.206}
{"bond": "C6-C7", "length_angstrom": 1.458}
{"bond": "C4-C8", "length_angstrom": 1.511}
{"bond": "C8=C9", "length_angstrom": 1.333}
{"bond": "C9-C10", "length_angstrom": 1.488}
{"bond": "C10-Cl11", "length_angstrom": 1.799}

{"angle": "C1-C2-O3", "value_degrees": 128.2}
{"angle": "C2-O3-C4", "value_degrees": 116.3}
{"angle": "O3-C4-C5", "value_degrees": 111.9}
{"angle": "O3-C4-C8", "value_degrees": 107.4}
{"angle": "C5-C4-C8", "value_degrees": 111.6}
{"angle": "C4-C5-C6", "value_degrees": 176.2}
{"angle": "C5-C6-C7", "value_degrees": 178.8}
{"angle": "C4-C8-C9", "value_degrees": 124.8}
{"angle": "C8-C9-C10", "value_degrees": 125.1}
{"angle": "C9-C10-Cl11", "value_degrees": 109.8}